Calculated positions (Å), molecules relaxed and distorted. Atoms in the order of the SMILES, hydrogens last

**CC(=O)C/C=C/[C@H](C=O)S(C)(=O)=O**

1.815 eV higher:
C1: at (3.486, -2.082, 0.515)
C2: at (2.457, -0.988, 0.123)
O3: at (2.127, -0.781, -0.968)
C4: at (1.555, -0.544, 1.320)
C5: at (0.616, 0.521, 0.886)
C6: at (-0.717, 0.237, 0.884)
C7: at (-1.748, 1.229, 0.293)
C8: at (-2.998, 1.367, 1.092)
O9: at (-3.059, 0.857, 2.200)
S10: at (-2.372, 0.503, -1.331)
C11: at (-0.921, 0.580, -2.390)
O12: at (-2.695, -0.820, -1.239)
O13: at (-3.230, 1.450, -1.846)
H14: at (3.166, -2.921, 1.070)
H15: at (4.152, -1.571, 1.201)
H16: at (3.954, -2.399, -0.426)
H17: at (1.066, -1.377, 1.840)
H18: at (2.284, -0.001, 2.049)
H19: at (0.976, 1.448, 0.416)
H20: at (-1.152, -0.683, 1.261)
H21: at (-1.387, 2.105, 0.049)
H22: at (-3.745, 1.983, 0.740)
H23: at (-1.221, 0.153, -3.259)
H24: at (-0.080, -0.007, -1.887)
H25: at (-0.510, 1.582, -2.467)

Relaxed:
C1: at (3.497, -2.021, 0.505)
C2: at (2.398, -1.059, 0.148)
O3: at (2.163, -0.744, -0.998)
C4: at (1.583, -0.504, 1.306)
C5: at (0.558, 0.471, 0.837)
C6: at (-0.752, 0.236, 0.866)
C7: at (-1.751, 1.160, 0.265)
C8: at (-2.993, 1.363, 1.125)
O9: at (-3.082, 0.913, 2.237)
S10: at (-2.315, 0.542, -1.338)
C11: at (-0.867, 0.578, -2.343)
O12: at (-2.713, -0.822, -1.155)
O13: at (-3.251, 1.502, -1.848)
H14: at (3.075, -2.890, 1.013)
H15: at (4.195, -1.552, 1.198)
H16: at (4.020, -2.337, -0.391)
H17: at (1.115, -1.344, 1.824)
H18: at (2.278, -0.052, 2.019)
H19: at (0.926, 1.390, 0.395)
H20: at (-1.146, -0.680, 1.288)
H21: at (-1.330, 2.146, 0.047)
H22: at (-3.796, 1.957, 0.667)
H23: at (-1.180, 0.156, -3.296)
H24: at (-0.079, -0.022, -1.894)
H25: at (-0.556, 1.612, -2.475)

**O=C(O)CCC(=O)/N=C/C1CC1**

Relaxed:
O1: at (1.000, -2.473, 0.064)
C2: at (2.194, -2.319, 0.095)
O3: at (3.054, -3.186, -0.471)
C4: at (2.910, -1.181, 0.767)
C5: at (1.933, -0.122, 1.232)
C6: at (1.225, 0.518, 0.064)
O7: at (1.651, 0.481, -1.068)
N8: at (0.064, 1.227, 0.428)
C9: at (-0.981, 0.966, -0.253)
C10: at (-2.251, 1.654, -0.036)
C11: at (-3.523, 0.856, -0.224)
C12: at (-3.135, 1.866, -1.248)
H13: at (2.515, -3.880, -0.871)
H14: at (3.629, -0.771, 0.059)
H15: at (3.477, -1.592, 1.603)
H16: at (1.186, -0.536, 1.907)
H17: at (2.450, 0.670, 1.776)
H18: at (-0.964, 0.200, -1.035)
H19: at (-2.241, 2.420, 0.724)
H20: at (-3.415, -0.188, -0.475)
H21: at (-4.338, 1.087, 0.444)
H22: at (-3.681, 2.795, -1.289)
H23: at (-2.759, 1.510, -2.195)

2.182 eV higher:
O1: at (1.064, -2.464, 0.123)
C2: at (2.137, -2.348, 0.082)
O3: at (2.979, -3.178, -0.451)
C4: at (2.854, -1.195, 0.778)
C5: at (1.891, -0.086, 1.154)
C6: at (1.197, 0.488, 0.116)
O7: at (1.654, 0.488, -1.092)
N8: at (0.075, 1.161, 0.427)
C9: at (-1.029, 0.962, -0.267)
C10: at (-2.325, 1.627, -0.038)
C11: at (-3.554, 0.843, -0.245)
C12: at (-3.114, 1.851, -1.198)
H13: at (2.450, -3.859, -0.820)
H14: at (3.680, -0.779, 0.059)
H15: at (3.474, -1.543, 1.643)
H16: at (1.170, -0.517, 1.912)
H17: at (2.424, 0.588, 1.826)
H18: at (-0.912, 0.165, -0.983)
H19: at (-2.261, 2.418, 0.722)
H20: at (-3.412, -0.201, -0.528)
H21: at (-4.387, 1.117, 0.417)
H22: at (-3.746, 2.787, -1.177)
H23: at (-2.764, 1.546, -2.172)

**O=C1CC[C@H](c2ccc([N+](=O)[O-])cc2)N1**

Relaxed:
O1: at (2.253, -3.837, 0.243)
C2: at (2.089, -2.641, 0.165)
C3: at (3.019, -1.546, 0.658)
C4: at (2.175, -0.278, 0.576)
C5: at (1.160, -0.582, -0.544)
C6: at (-0.139, 0.164, -0.388)
C7: at (-1.072, -0.224, 0.575)
C8: at (-2.246, 0.492, 0.750)
C9: at (-2.470, 1.602, -0.052)
N10: at (-3.710, 2.367, 0.128)
O11: at (-4.486, 1.990, 0.993)
O12: at (-3.889, 3.334, -0.597)
C13: at (-1.569, 2.010, -1.020)
C14: at (-0.400, 1.278, -1.183)
N15: at (1.014, -2.018, -0.414)
H16: at (3.872, -1.514, -0.022)
H17: at (3.392, -1.779, 1.651)
H18: at (2.742, 0.626, 0.369)
H19: at (1.626, -0.131, 1.507)
H20: at (1.593, -0.320, -1.516)
H21: at (-0.878, -1.097, 1.183)
H22: at (-2.981, 0.209, 1.487)
H23: at (-1.788, 2.876, -1.624)
H24: at (0.314, 1.575, -1.939)
H25: at (0.381, -2.554, -0.984)

0.330 eV higher:
O1: at (2.244, -3.809, 0.247)
C2: at (2.121, -2.611, 0.115)
C3: at (3.012, -1.533, 0.674)
C4: at (2.157, -0.243, 0.599)
C5: at (1.151, -0.579, -0.541)
C6: at (-0.123, 0.140, -0.420)
C7: at (-1.084, -0.232, 0.578)
C8: at (-2.218, 0.498, 0.741)
C9: at (-2.472, 1.607, -0.017)
N10: at (-3.716, 2.366, 0.104)
O11: at (-4.478, 1.974, 0.960)
O12: at (-3.863, 3.344, -0.591)
C13: at (-1.589, 2.014, -1.036)
C14: at (-0.399, 1.281, -1.186)
N15: at (1.042, -2.019, -0.422)
H16: at (3.876, -1.491, -0.035)
H17: at (3.427, -1.796, 1.646)
H18: at (2.723, 0.624, 0.346)
H19: at (1.629, -0.123, 1.543)
H20: at (1.584, -0.367, -1.513)
H21: at (-0.889, -1.091, 1.161)
H22: at (-2.976, 0.224, 1.465)
H23: at (-1.797, 2.900, -1.611)
H24: at (0.331, 1.574, -1.945)
H25: at (0.399, -2.592, -0.998)